Computed conformers (gas phase, atoms numbered as in the SMILES, hydrogens last, machine-learned potential, ±0.1 kcal/mol)

**C=CC[C@@H]1CC[C@@H](OC(F)(F)F)C1=O**

conformer: shape | energy above the lowest (kcal/mol)
1: C1-C2-C3-C4 116°; C2-C3-C4-C5 -65°; C6-C7-O8-C9 -125°; C7-O8-C9-F10 62° | 0.00
2: C1-C2-C3-C4 -117°; C2-C3-C4-C5 -64°; C6-C7-O8-C9 -96°; C7-O8-C9-F10 -64° | 0.32
3: C1-C2-C3-C4 97°; C2-C3-C4-C5 56°; C6-C7-O8-C9 -128°; C7-O8-C9-F10 -58° | 0.32
4: C1-C2-C3-C4 -6°; C2-C3-C4-C5 -72°; C6-C7-O8-C9 -122°; C7-O8-C9-F10 -59° | 0.69
5: C1-C2-C3-C4 118°; C2-C3-C4-C5 -65°; C6-C7-O8-C9 48°; C7-O8-C9-F10 41° | 1.33

**C=CC[C@@H]1CC[C@H](OC(F)(F)F)C1=O**

1: C1-C2-C3-C4 117°; C2-C3-C4-C5 -70°; C6-C7-O8-C9 123°; C7-O8-C9-F10 -61° | 0.00
2: C1-C2-C3-C4 -115°; C2-C3-C4-C5 56°; C6-C7-O8-C9 137°; C7-O8-C9-F10 -64° | 0.09
3: C1-C2-C3-C4 106°; C2-C3-C4-C5 52°; C6-C7-O8-C9 100°; C7-O8-C9-F10 63° | 0.66
4: C1-C2-C3-C4 -3°; C2-C3-C4-C5 -73°; C6-C7-O8-C9 132°; C7-O8-C9-F10 -62° | 0.71
5: C1-C2-C3-C4 116°; C2-C3-C4-C5 -69°; C6-C7-O8-C9 -46°; C7-O8-C9-F10 78° | 1.27

**C=CC[C@@H]1CC[C@@H](S(C)(=O)=O)C1=O**

1: C1-C2-C3-C4 117°; C2-C3-C4-C5 -66°; C6-C7-S8-C9 -176° | 0.00
2: C1-C2-C3-C4 117°; C2-C3-C4-C5 -69°; C6-C7-S8-C9 -177° | 0.56
3: C1-C2-C3-C4 102°; C2-C3-C4-C5 50°; C6-C7-S8-C9 -176° | 0.68
4: C1-C2-C3-C4 -115°; C2-C3-C4-C5 56°; C6-C7-S8-C9 -176° | 0.73
5: C1-C2-C3-C4 106°; C2-C3-C4-C5 54°; C6-C7-S8-C9 -176° | 0.81

**C=CC[C@@H]1CC[C@H](S(C)(=O)=O)C1=O**

1: C1-C2-C3-C4 117°; C2-C3-C4-C5 -66°; C6-C7-S8-C9 175° | 0.00
2: C1-C2-C3-C4 -115°; C2-C3-C4-C5 -64°; C6-C7-S8-C9 176° | 0.39
3: C1-C2-C3-C4 -125°; C2-C3-C4-C5 53°; C6-C7-S8-C9 176° | 0.45

**C=CC[C@@H]1CC[C@H](S)C1=O**

1: C1-C2-C3-C4 -115°; C2-C3-C4-C5 -64°; C6-C7-S8-H22 -164° | 0.00
2: C1-C2-C3-C4 116°; C2-C3-C4-C5 -70°; C6-C7-S8-H22 -150° | 0.42
3: C1-C2-C3-C4 105°; C2-C3-C4-C5 55°; C6-C7-S8-H22 -161° | 0.49
4: C1-C2-C3-C4 -4°; C2-C3-C4-C5 -73°; C6-C7-S8-H22 -148° | 1.16
5: C1-C2-C3-C4 98°; C2-C3-C4-C5 52°; C6-C7-S8-H22 -79° | 1.47

**C=CC[C@@H]1CC[C@@H]([SiH3])C1=O**

1: C1-C2-C3-C4 118°; C2-C3-C4-C5 -67° | 0.00
2: C1-C2-C3-C4 -116°; C2-C3-C4-C5 60° | 0.05
3: C1-C2-C3-C4 117°; C2-C3-C4-C5 -69° | 0.41
4: C1-C2-C3-C4 -118°; C2-C3-C4-C5 -65° | 0.41
5: C1-C2-C3-C4 99°; C2-C3-C4-C5 52° | 0.67